**Computed reaction thermochemistry (isolated molecules, 298.15 K, ±0.7 kcal/mol)**

reaction: type | reaction enthalpy (kcal/mol) | Gibbs energy of reaction (kcal/mol) | log10 K
COc1ccc(C(C)C)nn1 + ClCl = COc1cc(Cl)c(C(C)C)nn1 + Cl: chlorination of the aromatic ring | -28.4 | -27.8 | 20.4
COc1ccc(C(C)C)nn1 + C = CCC + COc1ccc(C)nn1: exchange of groups with methane | 3.9 | 1.6 | -1.2
COc1ccc(C(C)C)nn1 + ClCl = CC(C)c1ccc(OCCl)nn1 + Cl: chlorination of a saturated carbon | -28.8 | -28.3 | 20.7
COc1ccc(C(C)C)nn1 + ClCl = COc1nnc(C(C)C)cc1Cl + Cl: chlorination of the aromatic ring | -27.4 | -26.8 | 19.7
COc1ccc(C)nn1 + O[N+](=O)[O-] = COc1cc([N+](=O)[O-])c(C)nn1 + O: nitration of the aromatic ring with nitric acid | -24.5 | -22.7 | 16.7
COc1ccc(C)nn1 + ClCl = COc1nnc(C)cc1Cl + Cl: chlorination of the aromatic ring | -27.2 | -26.8 | 19.6
COc1ccc(C)nn1 + ClCl = COc1cc(Cl)c(C)nn1 + Cl: chlorination of the aromatic ring | -29.0 | -28.1 | 20.6
COc1ccc(C)nn1 + ClCl = Cc1ccc(OCCl)nn1 + Cl: chlorination of a saturated carbon | -28.8 | -28.3 | 20.8
COc1ccc(CN)nn1 + C = CN + COc1ccc(C)nn1: exchange of groups with methane | 4.4 | 2.2 | -1.6
COc1ccc(CN)nn1 + ClCl = NCc1ccc(OCCl)nn1 + Cl: chlorination of a saturated carbon | -28.8 | -28.3 | 20.7
COc1ccc(CN)nn1 + O[N+](=O)[O-] = COc1nnc(CN)cc1[N+](=O)[O-] + O: nitration of the aromatic ring with nitric acid | -21.9 | -20.8 | 15.2
COc1ccc(CN)nn1 + ClCl = COc1nnc(CN)cc1Cl + Cl: chlorination of the aromatic ring | -27.3 | -26.7 | 19.6
COc1ccc(CO)nn1 + ClCl = COc1nnc(CO)cc1Cl + Cl: chlorination of the aromatic ring | -26.8 | -26.3 | 19.3
COc1ccc(CO)nn1 + ClCl = OCc1ccc(OCCl)nn1 + Cl: chlorination of a saturated carbon | -28.4 | -27.8 | 20.4
COc1ccc(CO)nn1 + O[N+](=O)[O-] = COc1cc([N+](=O)[O-])c(CO)nn1 + O: nitration of the aromatic ring with nitric acid | -23.7 | -21.9 | 16.1
COc1ccc(CO)nn1 + ClCl = COc1ccc(C(O)Cl)nn1 + Cl: chlorination of a saturated carbon | -33.2 | -32.3 | 23.7
COc1ccc(O)nn1 + ClCl = Oc1ccc(OCCl)nn1 + Cl: chlorination of a saturated carbon | -28.8 | -28.3 | 20.7
COc1ccc(O)nn1 + O[N+](=O)[O-] = COc1nnc(O)cc1[N+](=O)[O-] + O: nitration of the aromatic ring with nitric acid | -20.7 | -19.6 | 14.3
COc1ccc(O)nn1 + ClCl = COc1nnc(O)cc1Cl + Cl: chlorination of the aromatic ring | -26.7 | -26.3 | 19.3
COc1ccc(O)nn1 + ClCl = COc1cc(Cl)c(O)nn1 + Cl: chlorination of the aromatic ring | -26.6 | -26.1 | 19.1
COc1ccc(OC)nn1 + ClCl = COc1ccc(OCCl)nn1 + Cl: chlorination of a saturated carbon | -28.9 | -28.8 | 21.1
COc1ccc(OC)nn1 + ClCl = COc1cc(Cl)c(OC)nn1 + Cl: chlorination of the aromatic ring | -26.9 | -26.8 | 19.7
COc1ccc(OC)nn1 + O[N+](=O)[O-] = COc1cc([N+](=O)[O-])c(OC)nn1 + O: nitration of the aromatic ring with nitric acid | -21.1 | -20.4 | 14.9
COc1ccc(SC)nn1 + O[N+](=O)[O-] = COc1nnc(SC)cc1[N+](=O)[O-] + O: nitration of the aromatic ring with nitric acid | -21.1 | -19.9 | 14.6
COc1ccc(SC)nn1 + ClCl = COc1ccc(SCCl)nn1 + Cl: chlorination of a saturated carbon | -25.4 | -24.7 | 18.1
COc1ccc(SC)nn1 + OO = COc1ccc(S(C)=O)nn1 + O: oxidation of the sulfur atom with hydrogen peroxide | -48.6 | -47.1 | 34.5
COc1ccc(SC)nn1 + ClCl = COc1nnc(SC)cc1Cl + Cl: chlorination of the aromatic ring | -26.9 | -26.4 | 19.4
CS(=O)(=O)c1ccc(Br)nn1 + O[N+](=O)[O-] = CS(=O)(=O)c1nnc(Br)cc1[N+](=O)[O-] + O: nitration of the aromatic ring with nitric acid | -16.4 | -14.8 | 10.9
CS(=O)(=O)c1ccc(Br)nn1 + O[N+](=O)[O-] = CS(=O)(=O)c1cc([N+](=O)[O-])c(Br)nn1 + O: nitration of the aromatic ring with nitric acid | -17.9 | -16.5 | 12.1
CS(=O)(=O)c1ccc(Br)nn1 + ClCl = CS(=O)(=O)c1nnc(Br)cc1Cl + Cl: chlorination of the aromatic ring | -24.5 | -23.8 | 17.4
CS(=O)(=O)c1ccc(Br)nn1 + ClCl = O=S(=O)(CCl)c1ccc(Br)nn1 + Cl: chlorination of a saturated carbon | -22.8 | -21.9 | 16.0